## Electron affinities of radicals, calculated (gas phase, 298.15 K, machine-learned potential, ±0.6 kcal/mol)

| radical | anion | electron affinity (kcal/mol) |
| --- | --- | --- |
| [CH2]C(=O)Oc1cc2ccc(C)cc2o1 | [CH2-]C(=O)Oc1cc2ccc(C)cc2o1 | 57.1 |